## Computed enthalpies of isomers of C12H14 (gas phase, 298.15 K, ±0.2 kcal/mol)

isomer: relative enthalpy (kcal/mol)
- C=C(C)c1cccc(/C=C\C)c1: 1.7
- C=C(C)c1cccc(/C=C/C)c1: 0.0